Conformers, calculated (gas phase, atoms numbered as in the SMILES, hydrogens last, machine-learned potential, ±0.4 kJ/mol)

CC(=O)OCC(=O)N(C)CC(F)(F)F

conformer  shape                                                                                       energy above the lowest (kJ/mol)
1          C1-C2-O4-C5 -171°; C2-O4-C5-C6 75°; O4-C5-C6-O7 0°; C5-C6-N8-C9 -3°; C6-N8-C10-C11 100°     0.00
2          C1-C2-O4-C5 176°; C2-O4-C5-C6 -66°; O4-C5-C6-O7 -46°; C5-C6-N8-C9 175°; C6-N8-C10-C11 105°  0.11
3          C1-C2-O4-C5 172°; C2-O4-C5-C6 -73°; O4-C5-C6-O7 -6°; C5-C6-N8-C9 -4°; C6-N8-C10-C11 100°    1.03
4          C1-C2-O4-C5 -171°; C2-O4-C5-C6 74°; O4-C5-C6-O7 2°; C5-C6-N8-C9 179°; C6-N8-C10-C11 -95°    1.74
5          C1-C2-O4-C5 -171°; C2-O4-C5-C6 75°; O4-C5-C6-O7 -1°; C5-C6-N8-C9 180°; C6-N8-C10-C11 95°    4.41

O=C1OC[C@@H](c2ccncc2)[C@@H]1OC(F)(F)F

conformer  shape                                                         energy above the lowest (kJ/mol)
1          C4-C5-C6-C7 -122°; C5-C12-O13-C14 130°; C12-O13-C14-F15 179°  0.00
2          C4-C5-C6-C7 55°; C5-C12-O13-C14 129°; C12-O13-C14-F15 179°    0.00
3          C4-C5-C6-C7 34°; C5-C12-O13-C14 100°; C12-O13-C14-F15 63°     1.95
4          C4-C5-C6-C7 57°; C5-C12-O13-C14 -47°; C12-O13-C14-F15 79°     6.95

N#Cc1ccc(C/N=C\O)cc1

conformer  shape                                                    energy above the lowest (kJ/mol)
1          C5-C6-C7-N8 -6°; C6-C7-N8-C9 -173°; N8-C9-O10-H18 179°   0.00
2          C5-C6-C7-N8 5°; C6-C7-N8-C9 -177°; N8-C9-O10-H18 0°      1.24
3          C5-C6-C7-N8 68°; C6-C7-N8-C9 89°; N8-C9-O10-H18 179°     2.85
4          C5-C6-C7-N8 -143°; C6-C7-N8-C9 68°; N8-C9-O10-H18 -9°    2.99
5          C5-C6-C7-N8 90°; C6-C7-N8-C9 -179°; N8-C9-O10-H18 -180°  5.84

CC(C)(N)CC=O

conformer  shape                                                                               energy above the lowest (kJ/mol)
1          C1-C2-N4-H14 -54°; C1-C2-C5-C6 64°; C2-C5-C6-O7 4°; hydrogen bond N4-H···O7 2.28 Å  0.00
2          C1-C2-N4-H14 -55°; C1-C2-C5-C6 -55°; C2-C5-C6-O7 128°                               4.75
3          C1-C2-N4-H14 180°; C1-C2-C5-C6 62°; C2-C5-C6-O7 0°                                  7.66
4          C1-C2-N4-H14 176°; C1-C2-C5-C6 -178°; C2-C5-C6-O7 121°                              9.34

C=Cc1ccc(C)[nH]1

conformer  shape             energy above the lowest (kJ/mol)
1          C1-C2-C3-C4 179°  0.00
2          C1-C2-C3-C4 0°    5.54

CC(C)(C)/C=C/CCO

conformer  shape                                                                    energy above the lowest (kJ/mol)
1          C1-C2-C5-C6 121°; C5-C6-C7-C8 -106°; C6-C7-C8-O9 63°; C7-C8-O9-H25 -47°  0.00
2          C1-C2-C5-C6 -120°; C5-C6-C7-C8 -13°; C6-C7-C8-O9 -65°; C7-C8-O9-H25 50°  6.18
3          C1-C2-C5-C6 122°; C5-C6-C7-C8 115°; C6-C7-C8-O9 177°; C7-C8-O9-H25 178°  6.68
4          C1-C2-C5-C6 122°; C5-C6-C7-C8 115°; C6-C7-C8-O9 175°; C7-C8-O9-H25 63°   6.68